## Calculated conformers (isolated molecules, atoms numbered as in the SMILES, hydrogens last, ±0.4 kJ/mol)

### C1CC[C@@H]2[C@@H](C1)CC[C@@H]1COCC[C@H]12

conformer: shape, energy above the lowest (kJ/mol)
1: C14 on C4 equatorial; C7 on C5 equatorial; C3 on C4 equatorial; C6 on C5 equatorial; C10 on C9 equatorial; C13 on C14 equatorial; C8 on C9 equatorial; C4 on C14 equatorial, 0.0
2: differs in other angles, 22.8

### C1CC[C@@H]2[C@@H](C1)CC[C@H]1COCC[C@H]12

1: differs in other angles, 0.0
2: differs in other angles, 1.8
3: differs in other angles, 26.8
4: differs in other angles, 29.2

### C1CC[C@@H]2[C@@H](C1)CC[C@H]1OCC[C@H]21

1: differs in other angles, 0.0
2: differs in other angles, 19.4